**Computed geometry (gas phase, Å, at the energy minimum)**

**CO[C@H]1NC[C@]1(CO)C(=O)N[C@H]1N[C@@H]2CSS[C@@H]2[C@H]1B(O)O, C11H20BN3O5S2**

42
C11H20BN3O5S2
H -0.6104 1.0514 5.4873
C 1.6207 -2.6836 -2.2059
N 0.0660 -0.8749 -2.3186
H 4.6462 -0.0681 -1.0566
S -0.9874 -3.9378 -2.4669
H 1.5825 0.3884 -2.3392
H 1.2311 -1.4654 -3.9676
S 0.9407 -4.3555 -1.8634
O -2.0137 0.1387 -0.5091
H -2.2723 3.2351 2.8866
C -1.3720 0.9620 4.7197
H 0.4967 2.8724 0.1968
C -1.0181 0.5367 0.0839
C -0.3624 -2.8750 -3.7852
C 1.7347 -1.7642 -0.9746
H -0.9284 -0.7555 -2.4688
H -2.1095 3.6427 0.6026
H 1.0173 1.5187 2.5950
H 0.9686 0.3211 0.4621
H 0.1081 -3.4873 -4.5547
H -1.2012 -2.3287 -4.2180
H -0.0107 3.3952 1.8060
O 1.2876 1.7870 1.7090
H -2.2260 1.5897 4.9751
N -2.6605 2.4581 2.3615
H -1.6987 -0.0766 4.6448
H -0.3894 -1.9696 -0.5593
N 0.1875 -0.0530 -0.0605
C 0.6565 -1.9279 -3.1602
H 2.0038 -2.3322 -0.0862
H -2.2182 0.3825 2.4291
O 4.0683 -0.7854 -0.7845
C -2.3190 2.6198 0.9127
B 2.8129 -0.6312 -1.2869
C 0.1916 2.5205 1.1822
O 2.5191 0.4362 -2.0727
O -0.7820 1.3846 3.4960
H -3.0858 2.1838 0.2809
C 0.3170 -1.2131 -0.9085
C -1.6888 1.3399 2.4337
H 2.5844 -2.8801 -2.6732
C -1.0872 1.7008 1.0558

Rotational constants (GHz): 0.402, 0.139, 0.124

**CN(/C=C/[SiH3])CC(=O)O, C5H11NO2Si**

20
C5H11NO2Si
C 0.1230 -0.3303 1.4890
H -0.9540 -2.1172 3.2850
H 1.5714 0.5246 -2.6966
H -3.3008 1.6388 -0.9146
C 0.7984 -0.5095 0.3342
H -0.5579 0.5089 1.5858
H 0.1373 2.0657 -1.6329
C -1.5619 0.9645 -1.0182
H 1.9828 -0.9875 -1.8888
N 0.8033 0.3067 -0.7724
Si 0.3304 -1.5014 2.8880
H 1.2633 -2.5687 2.4660
C -0.1208 1.3977 -0.8094
H 0.3516 -0.7591 -2.5477
C 1.1878 -0.2635 -2.0499
H 1.4564 -1.3646 0.2234
H -0.0604 1.9825 0.1075
H 0.8799 -0.8463 4.0954
O -1.9173 -0.1102 -1.4151
O -2.4126 1.9688 -0.7285

Rotational constants (GHz): 1.889, 0.778, 0.629

**CN(/C=C\[SiH3])CC(=O)O, C5H11NO2Si**

20
C5H11NO2Si
H -0.5245 -1.3785 -0.0496
H 2.1153 1.0106 -1.0207
H 2.8896 0.0856 0.9040
H -3.1243 0.2591 1.5519
C 1.8647 -0.1873 0.6775
H -0.6101 2.0553 -1.7423
C -1.6457 0.3763 0.4161
H -0.1894 -0.8135 2.4498
C -0.0943 1.1917 -2.1680
H -1.5458 -0.8030 -1.3383
H 0.8130 1.5301 -2.6611
O -2.6676 -0.3289 0.9370
O -1.4239 1.5247 0.6828
C 1.4344 0.3635 -0.4796
H 2.0513 -1.3770 3.0804
C -0.8543 -0.4740 -0.5602
H -0.7361 0.7282 -2.9167
H 0.8829 -2.6753 1.4511
Si 1.1141 -1.2966 1.9439
N 0.2505 0.2091 -1.1579

Rotational constants (GHz): 1.541, 1.186, 0.786

**CCc1ccc2ccc(O)cc2n1, C11H11NO**

24
C11H11NO
C -0.3443 3.0393 1.0001
C -0.9652 1.9603 0.4256
H 1.4111 3.8072 1.9762
H -1.0011 -1.7160 -2.9298
C 0.9693 -1.7035 0.2228
C 0.9608 2.9314 1.5327
C 1.6189 1.7341 1.4762
H 2.6358 -0.7889 1.2051
N -0.9541 -0.3304 -0.2181
C 1.6378 -0.6620 0.8052
C -0.7323 -2.6589 -2.4561
H -1.9644 2.0275 0.0152
H -1.2751 -3.4613 -2.9532
C -0.3401 -1.4939 -0.2808
H -0.8060 -3.5631 -0.4979
C 1.0095 0.5983 0.8895
O -0.9248 4.2671 1.0994
H 1.4180 -2.6839 0.1444
C -1.0689 -2.6135 -0.9664
H 0.3342 -2.8225 -2.6103
H -2.1371 -2.4531 -0.8328
H 2.6181 1.6429 1.8812
H -1.8022 4.2270 0.7125
C -0.2981 0.7157 0.3592

Rotational constants (GHz): 1.912, 0.480, 0.398

**N#CC[C@H](CN)CCCO, C7H14N2O**

24
C7H14N2O
C -0.5501 -0.0268 -1.8739
H -1.1866 -1.8621 -2.7749
O -0.8943 -2.1848 -0.7539
C -1.3030 -1.3464 -1.8159
C -0.3151 1.5441 1.6931
H -0.5685 -0.4665 1.0070
H 1.9496 0.4767 1.3965
H -0.8971 0.5099 -2.7602
N 1.6498 -1.2718 0.2180
N 0.5433 0.7868 4.0483
C -0.0821 0.4421 0.6498
H 1.8156 0.7321 -0.3360
H 0.5119 -0.2273 -2.0345
C 1.4165 0.1522 0.4985
H -2.3693 -1.1563 -1.6766
H 1.5342 -1.7994 1.0758
C -0.7411 0.8825 -0.6617
H 2.6077 -1.4166 -0.0732
H -1.8132 1.0130 -0.4873
H -0.3456 1.8735 -0.9095
H 0.0553 -2.0409 -0.6142
C 0.1523 1.1441 3.0203
H -1.3766 1.7824 1.7587
H 0.2065 2.4596 1.4056

Rotational constants (GHz): 2.097, 0.737, 0.668

**CNC(=O)CC=O, C4H7NO2**

14
C4H7NO2
C -0.2744 1.4814 0.4511
H -0.8111 -2.0079 -1.7052
C -0.7702 0.1487 -0.0896
C 1.1723 1.7110 0.7802
H 1.3888 2.7264 1.1531
H 0.6040 -2.7333 -0.9172
C -0.2794 -2.1213 -0.7631
O 2.0732 0.9100 0.6758
H -0.5773 2.2551 -0.2590
O -1.9564 0.0158 -0.3458
N 0.1349 -0.8288 -0.2609
H 1.0926 -0.6391 -0.0140
H -0.9451 -2.6177 -0.0590
H -0.8518 1.6998 1.3536

Rotational constants (GHz): 4.425, 1.984, 1.393